Torsional energies of BrCc1cccc(Br)c1, computed (isolated molecules, the rest relaxed at each angle, atoms numbered as in the SMILES, hydrogens last, ±0.1 kcal/mol)

| Br1-C2-C3-C4 angle (degrees) | relative energy (kcal/mol) |
| --- | --- |
| -165 | 1.7 |
| -150 | 1.3 |
| -135 | 0.8 |
| -120 | 0.4 |
| -105 | 0.1 |
| -90 | 0.0 |
| -75 | 0.1 |
| -60 | 0.4 |
| -45 | 0.9 |
| -30 | 1.4 |
| -15 | 1.7 |
| 0 | 1.8 |
| 15 | 1.7 |
| 30 | 1.4 |
| 45 | 0.9 |
| 60 | 0.4 |
| 75 | 0.1 |
| 90 | 0.0 |
| 105 | 0.1 |
| 120 | 0.4 |
| 135 | 0.8 |
| 150 | 1.3 |
| 165 | 1.7 |
| 180 | 1.9 |